Calculated conformers (gas phase, atoms numbered as in the SMILES, hydrogens last, machine-learned potential, ±0.4 kJ/mol):

C=C[C@@H](C[C@H](C=C)S(C)(=O)=O)c1ccccc1:

conformer  shape                                                                                       energy above the lowest (kJ/mol)
1          C1-C2-C3-C4 119°; C2-C3-C4-C5 -62°; C3-C4-C5-C6 -67°; C4-C5-C6-C7 123°; C4-C5-S8-C9 -175°   0.00
2          C1-C2-C3-C4 112°; C2-C3-C4-C5 176°; C3-C4-C5-C6 -164°; C4-C5-C6-C7 121°; C4-C5-S8-C9 -178°  0.24
3          C1-C2-C3-C4 115°; C2-C3-C4-C5 -66°; C3-C4-C5-C6 -74°; C4-C5-C6-C7 -9°; C4-C5-S8-C9 64°      4.14
4          C1-C2-C3-C4 115°; C2-C3-C4-C5 179°; C3-C4-C5-C6 -165°; C4-C5-C6-C7 -8°; C4-C5-S8-C9 61°     5.59
5          C1-C2-C3-C4 116°; C2-C3-C4-C5 -64°; C3-C4-C5-C6 -67°; C4-C5-C6-C7 138°; C4-C5-S8-C9 70°     6.89

C=C[C@H](C[C@H](C=C)S(C)(=O)=O)c1ccccc1:

conformer  shape                                                                                        energy above the lowest (kJ/mol)
1          C1-C2-C3-C4 -111°; C2-C3-C4-C5 59°; C3-C4-C5-C6 -164°; C4-C5-C6-C7 122°; C4-C5-S8-C9 179°    0.00
2          C1-C2-C3-C4 -5°; C2-C3-C4-C5 -74°; C3-C4-C5-C6 -89°; C4-C5-C6-C7 132°; C4-C5-S8-C9 -176°     0.79
3          C1-C2-C3-C4 1°; C2-C3-C4-C5 180°; C3-C4-C5-C6 -62°; C4-C5-C6-C7 -51°; C4-C5-S8-C9 180°       2.45
4          C1-C2-C3-C4 -113°; C2-C3-C4-C5 -179°; C3-C4-C5-C6 -63°; C4-C5-C6-C7 -56°; C4-C5-S8-C9 -180°  3.18